## Computed bond lengths and angles (isolated molecules, atoms numbered as in the SMILES, hydrogens last)

### CCO[C@]12CCC[C@@H]1[C@H]([N+](=O)[O-])CN2C

| bond | length (Å) |
| --- | --- |
| C1-C2 | 1.510 |
| C2-O3 | 1.419 |
| O3-C4 | 1.435 |
| C4-C5 | 1.516 |
| C5-C6 | 1.557 |
| C6-C7 | 1.562 |
| C7-C8 | 1.519 |
| C8-C9 | 1.525 |
| C9-N10 | 1.516 |
| N10=O11 | 1.216 |
| N10-O12 | 1.222 |
| C9-C13 | 1.540 |
| C13-N14 | 1.480 |
| N14-C15 | 1.448 |
| C8-C4 | 1.517 |
| N14-C4 | 1.438 |

| angle | value (degrees) |
| --- | --- |
| C1-C2-O3 | 107.1 |
| C2-O3-C4 | 118.7 |
| O3-C4-C5 | 112.0 |
| O3-C4-C8 | 104.9 |
| O3-C4-N14 | 112.0 |
| C5-C4-C8 | 101.8 |
| C5-C4-N14 | 122.0 |
| C8-C4-N14 | 101.5 |
| C4-C5-C6 | 102.1 |
| C5-C6-C7 | 107.4 |
| C6-C7-C8 | 101.7 |
| C7-C8-C9 | 130.2 |
| C7-C8-C4 | 103.7 |
| C9-C8-C4 | 102.0 |

### CC(=O)N[C@]1(N(C)C)OCS[C@H]1N(C)C

| bond | length (Å) |
| --- | --- |
| C1-C2 | 1.504 |
| C2=O3 | 1.217 |
| C2-N4 | 1.382 |
| N4-C5 | 1.447 |
| C5-N6 | 1.435 |
| N6-C7 | 1.454 |
| N6-C8 | 1.453 |
| C5-O9 | 1.420 |
| O9-C10 | 1.406 |
| C10-S11 | 1.843 |
| S11-C12 | 1.845 |
| C12-N13 | 1.436 |
| N13-C14 | 1.458 |
| N13-C15 | 1.455 |
| C12-C5 | 1.561 |

| angle | value (degrees) |
| --- | --- |
| C1-C2-O3 | 122.1 |
| C1-C2-N4 | 119.0 |
| O3-C2-N4 | 118.9 |
| C2-N4-C5 | 127.3 |
| N4-C5-N6 | 108.9 |
| N4-C5-O9 | 111.9 |
| N4-C5-C12 | 105.8 |
| N6-C5-O9 | 107.7 |
| N6-C5-C12 | 117.6 |
| O9-C5-C12 | 105.1 |
| C5-N6-C7 | 118.8 |
| C5-N6-C8 | 113.4 |
| C7-N6-C8 | 111.4 |
| C5-O9-C10 | 109.4 |

### CC(=O)N[C@]1(N(C)C)OCS[C@@H]1N(C)C

| bond | length (Å) |
| --- | --- |
| C1-C2 | 1.507 |
| C2=O3 | 1.218 |
| C2-N4 | 1.362 |
| N4-C5 | 1.451 |
| C5-N6 | 1.435 |
| N6-C7 | 1.453 |
| N6-C8 | 1.456 |
| C5-O9 | 1.427 |
| O9-C10 | 1.406 |
| C10-S11 | 1.836 |
| S11-C12 | 1.841 |
| C12-N13 | 1.439 |
| N13-C14 | 1.454 |
| N13-C15 | 1.455 |
| C12-C5 | 1.551 |

| angle | value (degrees) |
| --- | --- |
| C1-C2-O3 | 122.5 |
| C1-C2-N4 | 115.0 |
| O3-C2-N4 | 122.5 |
| C2-N4-C5 | 121.6 |
| N4-C5-N6 | 114.9 |
| N4-C5-O9 | 101.9 |
| N4-C5-C12 | 112.4 |
| N6-C5-O9 | 108.7 |
| N6-C5-C12 | 112.3 |
| O9-C5-C12 | 105.5 |
| C5-N6-C7 | 113.1 |
| C5-N6-C8 | 120.6 |
| C7-N6-C8 | 112.7 |
| C5-O9-C10 | 108.6 |

### O=C[C@H](NF)C(=O)O

| bond | length (Å) |
| --- | --- |
| O1=C2 | 1.204 |
| C2-C3 | 1.528 |
| C3-N4 | 1.448 |
| N4-F5 | 1.430 |
| C3-C6 | 1.523 |
| C6=O7 | 1.198 |
| C6-O8 | 1.333 |

| angle | value (degrees) |
| --- | --- |
| O1-C2-C3 | 120.0 |
| C2-C3-N4 | 113.2 |
| C2-C3-C6 | 112.9 |
| N4-C3-C6 | 111.8 |
| C3-N4-F5 | 104.7 |
| C3-C6-O7 | 121.3 |
| C3-C6-O8 | 115.6 |
| O7-C6-O8 | 123.0 |

### N#CC/C=C/C=N/[N+](=O)[O-]

| bond | length (Å) |
| --- | --- |
| N1#C2 | 1.155 |
| C2-C3 | 1.461 |
| C3-C4 | 1.500 |
| C4=C5 | 1.337 |
| C5-C6 | 1.448 |
| C6=N7 | 1.280 |
| N7-N8 | 1.454 |
| N8=O9 | 1.207 |
| N8-O10 | 1.217 |

| angle | value (degrees) |
| --- | --- |
| N1-C2-C3 | 178.8 |
| C2-C3-C4 | 113.3 |
| C3-C4-C5 | 125.3 |
| C4-C5-C6 | 120.2 |
| C5-C6-N7 | 119.4 |
| C6-N7-N8 | 111.5 |
| N7-N8-O9 | 113.8 |
| N7-N8-O10 | 118.9 |
| O9-N8-O10 | 127.2 |

### N#CC/C=C/C=N\[N+](=O)[O-]

| bond | length (Å) |
| --- | --- |
| N1#C2 | 1.155 |
| C2-C3 | 1.461 |
| C3-C4 | 1.500 |
| C4=C5 | 1.337 |
| C5-C6 | 1.454 |
| C6=N7 | 1.280 |
| N7-N8 | 1.436 |
| N8=O9 | 1.211 |
| N8-O10 | 1.211 |

| angle | value (degrees) |
| --- | --- |
| N1-C2-C3 | 178.8 |
| C2-C3-C4 | 113.4 |
| C3-C4-C5 | 125.4 |
| C4-C5-C6 | 119.7 |
| C5-C6-N7 | 128.1 |
| C6-N7-N8 | 112.8 |
| N7-N8-O9 | 115.9 |
| N7-N8-O10 | 116.0 |
| O9-N8-O10 | 127.9 |